Relaxed molecules: calculated positions (Å); atoms in the order of the SMILES, hydrogens last

N1: at (1.999, -1.082, -5.551)
C2: at (1.065, -0.842, -4.606)
O3: at (-0.132, -0.870, -4.812)
N4: at (1.697, -0.558, -3.352)
C5: at (0.866, -0.305, -2.409)
C6: at (1.307, -0.014, -1.070)
C7: at (0.393, 0.246, -0.126)
O8: at (0.752, 0.575, 1.134)
C9: at (-0.220, 0.515, 2.112)
C10: at (-0.123, 1.447, 3.138)
C11: at (-1.052, 1.416, 4.169)
C12: at (-2.069, 0.466, 4.173)
C13: at (-2.146, -0.464, 3.145)
C14: at (-1.216, -0.452, 2.109)
H15: at (2.968, -1.046, -5.306)
H16: at (1.706, -1.303, -6.483)
H17: at (-0.207, -0.315, -2.611)
H18: at (2.364, -0.012, -0.847)
H19: at (-0.670, 0.244, -0.335)
H20: at (0.671, 2.178, 3.110)
H21: at (-0.983, 2.141, 4.968)
H22: at (-2.792, 0.449, 4.976)
H23: at (-2.924, -1.213, 3.149)
H24: at (-1.256, -1.197, 1.327)

Bonds of each atom but hydrogen, with their lengths:
N1: C2 1.350, H15 1.000, H16 1.002
C2: N1 1.350, O3 1.215, N4 1.433
O3: C2 1.215
N4: C2 1.433, C5 1.282
C5: N4 1.282, C6 1.439, H17 1.092
C6: C5 1.439, C7 1.339, H18 1.080
C7: C6 1.339, O8 1.351, H19 1.083
O8: C7 1.351, C9 1.380
C9: O8 1.380, C10 1.389, C14 1.388
C10: C9 1.389, C11 1.388, H20 1.080
C11: C10 1.388, C12 1.392, H21 1.081
C12: C11 1.392, C13 1.388, H22 1.081
C13: C12 1.388, C14 1.392, H23 1.080
C14: C9 1.388, C13 1.392, H24 1.081

Double bonds: C2=O3, N4=C5, C6=C7
Aromatic bonds: C9:C10, C9:C14, C10:C11, C11:C12, C12:C13, C13:C14

N4=C5 E: C2 and C6 on opposite sides
C6=C7 E: C5 and O8 on opposite sides

SMILES: NC(=O)/N=C/C=C/Oc1ccccc1


N1: at (0.477, -2.387, 0.586)
C2: at (0.466, -1.380, 1.622)
C3: at (1.701, -1.483, 2.499)
O4: at (2.474, -2.405, 2.418)
C5: at (0.422, 0.060, 1.101)
O6: at (0.287, 0.992, 1.880)
N7: at (0.576, 0.183, -0.225)
C8: at (0.538, 1.476, -0.868)
C9: at (-0.882, 1.932, -1.157)
C10: at (-1.569, 1.025, -2.138)
O11: at (-1.048, 0.114, -2.731)
O12: at (-2.865, 1.348, -2.299)
H13: at (-0.397, -2.887, 0.541)
H14: at (1.216, -3.053, 0.783)
H15: at (-0.387, -1.453, 2.304)
H16: at (1.845, -0.654, 3.204)
H17: at (0.598, -0.671, -0.762)
H18: at (1.109, 1.412, -1.791)
H19: at (1.014, 2.194, -0.205)
H20: at (-0.889, 2.940, -1.574)
H21: at (-1.467, 1.968, -0.239)
H22: at (-3.221, 0.730, -2.950)

Bonds of each atom but hydrogen, with their lengths:
N1: C2 1.445, H13 1.008, H14 1.014
C2: N1 1.445, C3 1.518, C5 1.532, H15 1.095
C3: C2 1.518, O4 1.206, H16 1.098
O4: C3 1.206
C5: C2 1.532, O6 1.222, N7 1.341
O6: C5 1.222
N7: C5 1.341, C8 1.445, H17 1.009
C8: N7 1.445, C9 1.519, H18 1.087, H19 1.087
C9: C8 1.519, C10 1.502, H20 1.091, H21 1.089
C10: C9 1.502, O11 1.205, O12 1.345
O11: C10 1.205
O12: C10 1.345, H22 0.966

Double bonds: C3=O4, C5=O6, C10=O11

C2 [C@@H]: H15, C3, C5 clockwise seen from N1

SMILES: N[C@@H](C=O)C(=O)NCCC(=O)O


O1: at (-0.032, -2.558, 1.164)
C2: at (1.012, -2.505, 0.573)
O3: at (1.330, -1.635, -0.386)
C4: at (0.299, -0.679, -0.724)
C5: at (0.230, 0.450, 0.282)
B6: at (-0.766, 1.597, -0.139)
O7: at (-1.270, 1.603, -1.402)
O8: at (-1.140, 2.610, 0.699)
H9: at (1.856, -3.180, 0.746)
H10: at (-0.651, -1.204, -0.793)
H11: at (0.580, -0.317, -1.707)
H12: at (-0.049, 0.050, 1.259)
H13: at (1.227, 0.885, 0.398)
H14: at (-1.856, 2.348, -1.551)
H15: at (-0.771, 2.534, 1.578)

Bonds of each atom but hydrogen, with their lengths:
O1: C2 1.201
C2: O1 1.201, O3 1.333, H9 1.094
O3: C2 1.333, C4 1.446
C4: O3 1.446, C5 1.514, H10 1.088, H11 1.085
C5: C4 1.514, B6 1.576, H12 1.092, H13 1.094
B6: C5 1.576, O7 1.360, O8 1.367
O7: B6 1.360, H14 0.959
O8: B6 1.367, H15 0.956

Double bond: O1=C2

SMILES: O=COCCB(O)O


C1: at (-2.092, 1.002, -0.796)
S2: at (-0.316, 1.305, -0.687)
C3: at (0.027, 0.430, 0.790)
C4: at (0.971, -0.507, 0.874)
C5: at (1.844, -1.082, -0.175)
F6: at (1.214, -1.038, 2.093)
H7: at (-2.294, -0.050, -0.978)
H8: at (-2.464, 1.595, -1.629)
H9: at (-2.587, 1.325, 0.117)
H10: at (-0.506, 0.716, 1.688)
H11: at (1.543, -0.720, -1.154)
H12: at (2.882, -0.805, 0.005)
H13: at (1.777, -2.168, -0.147)

Bonds of each atom but hydrogen, with their lengths:
C1: S2 1.805, H7 1.087, H8 1.088, H9 1.088
S2: C1 1.805, C3 1.751
C3: S2 1.751, C4 1.333, H10 1.083
C4: C3 1.333, C5 1.481, F6 1.352
C5: C4 1.481, H11 1.086, H12 1.089, H13 1.088
F6: C4 1.352

Double bond: C3=C4

C3=C4 E: S2 and F6 on opposite sides

SMILES: CS/C=C(\C)F